**Reaction energies, calculated (gas phase, 298.15 K, machine-learned potential, ±0.5 kcal/mol)**

reaction: type, reaction enthalpy (kcal/mol)
CCCC(=O)C(N)=O + methane (C) → CC(=O)C(N)=O + propane (CCC): exchange of groups with methane, 2.7
CCCC(=O)C(N)=O + chlorine (ClCl) → CCC(Cl)C(=O)C(N)=O + hydrogen chloride (Cl): chlorination of a saturated carbon, -26.6
CCCC(=O)C(N)=O + hydrogen ([H][H]) → CCCC(O)C(N)=O: hydrogenation of the C=O bond, -16.2
CCCC(=O)C(N)=O + chlorine (ClCl) → NC(=O)C(=O)CCCCl + hydrogen chloride (Cl): chlorination of a saturated carbon, -28.9
CCCC(=O)C(N)=O + water (O) → CCCC(=O)C(=O)O + ammonia (N): hydrolysis of the C(=O)-N bond, 4.7
CCCC(=O)C(N)=O + methanol (CO) → CCCC(O)(OC)C(N)=O: addition of methanol to the carbonyl group, -10.8
CCCC(=O)C(N)=O + hydrogen cyanide (C#N) → CCCC(O)(C#N)C(N)=O: addition of hydrogen cyanide to the carbonyl group, -11.5
CCCC(=O)C(N)=O + hydroxylamine (NO) → CCCC(=NO)C(N)=O + water (O): oxime formation, -12.5
C=CC=NS(C)=O + 1,3-butadiene (C=CC=C) → CS(=O)N=CC1CC=CCC1: Diels-Alder reaction with 1,3-butadiene, -36.9
C=CC=NS(C)=O + hydrogen bromide (Br) → CS(=O)N=CCCBr: addition of hydrogen bromide to the C=C bond, -13.8
C=CC=NS(C)=O + methane (C) → ethylene (C=C) + CC=NS(C)=O: exchange of groups with methane, 7.2
C=CC=NS(C)=O + hydrogen chloride (Cl) → CC(Cl)C=NS(C)=O: addition of hydrogen chloride to the C=C bond, -12.1
C=CC=NS(C)=O + water (O) → CS(=O)N=CCCO: addition of water to the C=C bond, -7.6
C=CC=NS(C)=O + hydrogen ([H][H]) → CCC=NS(C)=O: hydrogenation of the C=C bond, -28.0
C=CC=NS(C)=O + hydrogen ([H][H]) → C=CCNS(C)=O: hydrogenation of the C=N bond, -15.6
C=CC=NS(C)=O + methane (C) → propene (C=CC) + C=NS(C)=O: exchange of groups with methane, 11.0